## Computed bond dissociation enthalpy by substituent (isolated molecules, 298.15 K, ±2 kJ/mol)

substituent: molecule, product, bond dissociation enthalpy (kJ/mol)
phenyl: CC(=O)c1c[nH]c2cc(-c3ccccc3)ccc12, CC(=O)c1[c][nH]c2cc(-c3ccccc3)ccc12 + [H], 496.6
isopropyl: CC(=O)c1c[nH]c2cc(C(C)C)ccc12, CC(=O)c1[c][nH]c2cc(C(C)C)ccc12 + [H], 496.7
vinyl: C=Cc1ccc2c(C(C)=O)c[nH]c2c1, C=Cc1ccc2c(C(C)=O)[c][nH]c2c1 + [H], 496.7
acetyl: CC(=O)c1ccc2c(C(C)=O)c[nH]c2c1, CC(=O)c1ccc2c(C(C)=O)[c][nH]c2c1 + [H], 496.8
acetamido: CC(=O)Nc1ccc2c(C(C)=O)c[nH]c2c1, CC(=O)Nc1ccc2c(C(C)=O)[c][nH]c2c1 + [H], 497.2
acetoxy: CC(=O)Oc1ccc2c(C(C)=O)c[nH]c2c1, CC(=O)Oc1ccc2c(C(C)=O)[c][nH]c2c1 + [H], 497.3
chloro: CC(=O)c1c[nH]c2cc(Cl)ccc12, CC(=O)c1[c][nH]c2cc(Cl)ccc12 + [H], 497.7
trifluoromethyl: CC(=O)c1c[nH]c2cc(C(F)(F)F)ccc12, CC(=O)c1[c][nH]c2cc(C(F)(F)F)ccc12 + [H], 497.9

methylsulfonyl: COC(Cc1cccs1)(OC)S(C)(=O)=O, C[O] + CO[C](Cc1cccs1)S(C)(=O)=O, 353.5
H: COC(Cc1cccs1)OC, C[O] + CO[CH]Cc1cccs1, 372.2
cyanomethyl: COC(CC#N)(Cc1cccs1)OC, C[O] + CO[C](CC#N)Cc1cccs1, 375.8
amino: COC(N)(Cc1cccs1)OC, C[O] + CO[C](N)Cc1cccs1, 376.1
ethyl: CCC(Cc1cccs1)(OC)OC, CC[C](Cc1cccs1)OC + C[O], 378.6
hydroxy: COC(O)(Cc1cccs1)OC, C[O] + CO[C](O)Cc1cccs1, 392.9